**Computed reaction thermochemistry (gas phase, 298.15 K, ±0.7 kcal/mol)**

reaction	heat of reaction (kcal/mol)	ΔG (kcal/mol)	log10 K
C1CCC2CCCC23CCCSC3CC1 + ClCl = ClC1CCSC2CCCCCC3CCCC132 + Cl	-22.5	-21.7	15.9
C1CCC2CCCC23CCCSC3CC1 + ClCl = ClC1CCCCC2CCCC23CCCSC13 + Cl	-25.7	-25.2	18.4
COC(=O)CC(C)CCl + C = CCC(=O)OC + CCCCl	4.7	1.8	-1.3
COC(=O)CC(C)CCl + ClCl = COC(=O)CC(CCl)CCl + Cl	-28.1	-27.5	20.2
C#CCC1=CC(CC#N)C1 + O = C#CCC1CC(CC#N)C1O	-16.5	-4.8	3.5
C#CCC1=CC(CC#N)C1 + ClCl = C#CCC1=CC(C(Cl)C#N)C1 + Cl	-24.8	-24.1	17.7
CC(=O)CC(O)C(=O)Cc1ccc(F)cc1 + O = CC(O)(O)CC(O)C(=O)Cc1ccc(F)cc1	-6.1	6.0	-4.4
CC(=O)CC(O)C(=O)Cc1ccc(F)cc1 + NO = CC(CC(O)C(=O)Cc1ccc(F)cc1)=NO + O	-9.2	-7.2	5.3
COC(C)(CCl)OC + ClCl = COC(C)(CCl)OCCl + Cl	-29.8	-29.0	21.3
COC(C)(CCl)OC + O = COC(C)(CO)OC + Cl	4.7	5.2	-3.8
C#CC=NC(C)=O + C = C#CC=NC=O + CC	10.8	10.3	-7.6
C#CC=NC(C)=O + [H][H] = C=CC=NC(C)=O	-46.7	-37.6	27.6
CC(=O)NCCCNC(C)=O + C = CCCNC(C)=O + CNC(C)=O	9.7	5.2	-3.8
CC(=O)NCCCNC(C)=O + C = 2 CCNC(C)=O	7.9	4.0	-2.9